**Calculated conformers of CN(C)COC(=S)CC1CC1 (isolated molecules, atoms numbered as in the SMILES, hydrogens last, from a machine-learned potential, ±0.1 kcal/mol)**

| conformer | shape | energy above the lowest (kcal/mol) |
| --- | --- | --- |
| 1 | C1-N2-C4-O5 66°; N2-C4-O5-C6 178°; C4-O5-C6-S7 1°; O5-C6-C8-C9 69°; C6-C8-C9-C10 150° | 0.00 |
| 2 | C1-N2-C4-O5 65°; N2-C4-O5-C6 175°; C4-O5-C6-S7 2°; O5-C6-C8-C9 80°; C6-C8-C9-C10 -83° | 0.11 |
| 3 | C1-N2-C4-O5 166°; N2-C4-O5-C6 -180°; C4-O5-C6-S7 2°; O5-C6-C8-C9 70°; C6-C8-C9-C10 150° | 3.19 |
| 4 | C1-N2-C4-O5 166°; N2-C4-O5-C6 -180°; C4-O5-C6-S7 3°; O5-C6-C8-C9 89°; C6-C8-C9-C10 -80° | 3.23 |